## Calculated geometry (gas phase, Å, at the energy minimum)

38
C13H24O
H -3.6705 1.3576 0.8916
C -2.2248 -3.6362 1.0530
C -2.0172 0.1651 0.1672
H -0.8575 2.0210 -1.2437
H 4.3333 0.1279 -1.9016
H 3.6135 -0.1020 0.3500
H -0.1763 -0.7659 -0.3410
C 1.2223 1.5979 -1.4845
H 2.0827 0.1099 2.2430
C 0.2956 0.6463 1.1746
H 3.2959 0.8449 -3.1389
H -2.3308 -4.5079 0.4149
H -3.4462 -1.0464 1.2519
C -0.4968 0.2456 -0.0752
H 1.9286 -0.4392 -1.5184
C -0.2209 1.1335 -1.2921
H 3.9292 1.8435 -1.8311
H 1.4283 2.4567 -0.8382
C 2.3085 0.5468 -1.2283
C -2.1982 -2.3815 0.2175
H -2.4854 0.0614 -0.8149
C 3.5385 0.8535 -2.0763
H 1.5436 -1.0843 1.0833
C 2.7140 0.5110 0.2471
H -0.5417 0.5786 -2.1773
H 1.3165 1.9684 -2.5078
H -2.2124 1.5121 1.8655
H 3.0036 1.5283 0.5327
C -2.3886 -1.0779 0.9650
H -2.3194 2.3181 0.3033
H -1.2866 -3.7069 1.6062
H -1.8370 -1.1307 1.9089
H -3.0298 -3.5997 1.7863
C -2.5826 1.4101 0.8444
H -0.2535 0.3359 2.0671
H 0.3857 1.7348 1.2427
C 1.6754 -0.0083 1.2360
O -2.0391 -2.4219 -0.9830
SMILES: CC(=O)C[C@@H](C)[C@@H]1CCC[C@H](C)CC1